Geometry and vibrations of CC(C)(CCl)C(N)=O, C5H10ClNO, computed (isolated molecules, Å, at the energy minimum)

Vibrational wavenumbers, cm⁻¹: 49, 91, 184, 235, 258, 287, 298, 329, 356, 364, 420, 478, 553, 585, 707, 766, 785, 869, 933, 962, 994, 1035, 1104, 1158, 1195, 1259, 1290, 1319, 1388, 1399, 1424, 1473, 1495, 1500, 1514, 1529, 1629, 1759, 3037, 3039, 3090, 3111, 3115, 3121, 3140, 3165, 3603, 3741
Zero-point energy: 395.6 kJ/mol
Entropy at 298.15 K (vibrations below 60 cm^-1 counted as 60): 394.2 J/(mol K)
Rotational constants (GHz): 2.045, 1.371, 1.208

18
C5H10ClNO
H -2.07 0.01 -0.29
H -1.70 0.37 1.39
H -0.91 1.13 -1.91
O 1.75 -0.46 -1.42
Cl 1.22 2.27 0.93
H -0.72 -2.12 -0.13
H 0.95 -2.07 0.45
C 1.02 0.51 1.19
C -1.35 0.50 0.37
H 0.33 0.74 -3.03
N -0.12 0.58 -2.15
C 0.64 -0.00 -1.18
C -0.03 -1.61 0.55
H 2.01 0.06 1.06
H 0.68 0.38 2.22
H -1.34 1.57 0.16
H -0.40 -1.76 1.57
C 0.03 -0.12 0.22